**Geometry of COC(=O)CC(F)=S, C4H5FO2S (calculated, isolated molecules, Å, at the energy minimum)**

13
C4H5FO2S
C 0.038 0.177 0.095
O 1.186 -0.063 -0.547
H -0.439 -1.864 0.470
C 2.149 0.997 -0.453
H 2.361 1.220 0.589
H -0.988 -1.259 -1.096
O -0.207 1.183 0.703
C -2.235 -0.724 0.539
H 1.769 1.891 -0.941
F -2.890 0.146 -0.235
S -2.889 -1.320 1.871
C -0.888 -1.015 -0.038
H 3.034 0.630 -0.958

Rotational constants (GHz): 4.334, 0.826, 0.800